# Electron affinities of radicals (calculated, gas phase, 298.15 K, ±0.02 eV)

| radical | anion | electron affinity (eV) |
| --- | --- | --- |
| [NH]C1C=CCOO1 | [NH-]C1C=CCOO1 | 1.631 |
| COC(=O)[CH]OC(=O)c1ccccc1 | COC(=O)[CH-]OC(=O)c1ccccc1 | 1.909 |
| [CH2]C(=O)OCc1cccc(Oc2ccccc2)c1 | [CH2-]C(=O)OCc1cccc(Oc2ccccc2)c1 | 2.047 |
| [CH2]C(=O)NC(CS)N=O | [CH2-]C(=O)NC(CS)N=O | 2.105 |
| CC[C](C(=O)NCCN)C(=O)OC | CC[C-](C(=O)NCCN)C(=O)OC | 2.529 |
| CC(=O)NC(C[S])N=O | CC(=O)NC(C[S-])N=O | 2.878 |
| CCC(C(=O)[N]CCN)C(=O)OC | CCC(C(=O)[N-]CCN)C(=O)OC | 2.988 |
| [CH2]S(=O)(=O)c1nc(C#N)cs1 | [CH2-]S(=O)(=O)c1nc(C#N)cs1 | 3.122 |
| O=Cc1cc([N+](=O)[O-])cc([S])n1 | O=Cc1cc([N+](=O)[O-])cc([S-])n1 | 3.509 |